**Bond dissociation enthalpy by substituent, computed (isolated molecules, 298.15 K, machine-learned potential, ±0.02 eV)**

substituent,molecule,product,bond dissociation enthalpy (eV)
dimethylamino,CN(C)CC(=O)C(=O)CCc1ccccc1,CN(C)C[C]=O + O=[C]CCc1ccccc1,3.109
H,CC(=O)C(=O)CCc1ccccc1,C[C]=O + O=[C]CCc1ccccc1,3.185
aminomethyl,NCCC(=O)C(=O)CCc1ccccc1,NCC[C]=O + O=[C]CCc1ccccc1,3.217
2-thienyl,O=C(CCc1ccccc1)C(=O)Cc1cccs1,O=[C]CCc1ccccc1 + O=[C]Cc1cccs1,3.284
cyano,N#CCC(=O)C(=O)CCc1ccccc1,N#CC[C]=O + O=[C]CCc1ccccc1,3.287
acetamido,CC(=O)NCC(=O)C(=O)CCc1ccccc1,CC(=O)NC[C]=O + O=[C]CCc1ccccc1,3.302

substituent,molecule,product,bond dissociation enthalpy (eV)
bromo,CC(=O)OCPBr,CC(=O)O[CH]PBr + [H],4.052
trifluoromethoxy,CC(=O)OCPOC(F)(F)F,CC(=O)O[CH]POC(F)(F)F + [H],4.086
H,CC(=O)OCP,CC(=O)O[CH]P + [H],4.125
phenoxy,CC(=O)OCPOc1ccccc1,CC(=O)O[CH]POc1ccccc1 + [H],4.138
4-fluorophenyl,CC(=O)OCPc1ccc(F)cc1,CC(=O)O[CH]Pc1ccc(F)cc1 + [H],4.155
carboxy,CC(=O)OCPC(=O)O,CC(=O)O[CH]PC(=O)O + [H],4.156
propynyl,CC#CPCOC(C)=O,CC#CP[CH]OC(C)=O + [H],4.161

substituent,molecule,product,bond dissociation enthalpy (eV)
nitro,CNS(=O)(=O)c1cccc([N+](=O)[O-])c1,[CH2]NS(=O)(=O)c1cccc([N+](=O)[O-])c1 + [H],4.134
cyano,CNS(=O)(=O)c1cccc(C#N)c1,[CH2]NS(=O)(=O)c1cccc(C#N)c1 + [H],4.134
formyl,CNS(=O)(=O)c1cccc(C=O)c1,[CH2]NS(=O)(=O)c1cccc(C=O)c1 + [H],4.142
acetamido,CNS(=O)(=O)c1cccc(NC(C)=O)c1,[CH2]NS(=O)(=O)c1cccc(NC(C)=O)c1 + [H],4.151
methoxy,CNS(=O)(=O)c1cccc(OC)c1,[CH2]NS(=O)(=O)c1cccc(OC)c1 + [H],4.153
ethyl,CCc1cccc(S(=O)(=O)NC)c1,[CH2]NS(=O)(=O)c1cccc(CC)c1 + [H],4.154
methyl,CNS(=O)(=O)c1cccc(C)c1,[CH2]NS(=O)(=O)c1cccc(C)c1 + [H],4.154
acetyl,CNS(=O)(=O)c1cccc(C(C)=O)c1,[CH2]NS(=O)(=O)c1cccc(C(C)=O)c1 + [H],4.154
methylthio,CNS(=O)(=O)c1cccc(SC)c1,[CH2]NS(=O)(=O)c1cccc(SC)c1 + [H],4.154
hydroxymethyl,CNS(=O)(=O)c1cccc(CO)c1,[CH2]NS(=O)(=O)c1cccc(CO)c1 + [H],4.155
dimethylamino,CNS(=O)(=O)c1cccc(N(C)C)c1,[CH2]NS(=O)(=O)c1cccc(N(C)C)c1 + [H],4.155
isopropyl,CNS(=O)(=O)c1cccc(C(C)C)c1,[CH2]NS(=O)(=O)c1cccc(C(C)C)c1 + [H],4.156
carboxy,CNS(=O)(=O)c1cccc(C(=O)O)c1,[CH2]NS(=O)(=O)c1cccc(C(=O)O)c1 + [H],4.156
tert-butyl,CNS(=O)(=O)c1cccc(C(C)(C)C)c1,[CH2]NS(=O)(=O)c1cccc(C(C)(C)C)c1 + [H],4.157
H,CNS(=O)(=O)c1ccccc1,[CH2]NS(=O)(=O)c1ccccc1 + [H],4.157
aminomethyl,CNS(=O)(=O)c1cccc(CN)c1,[CH2]NS(=O)(=O)c1cccc(CN)c1 + [H],4.157
methoxycarbonyl,CNS(=O)(=O)c1cccc(C(=O)OC)c1,[CH2]NS(=O)(=O)c1cccc(C(=O)OC)c1 + [H],4.157
phenyl,CNS(=O)(=O)c1cccc(-c2ccccc2)c1,[CH2]NS(=O)(=O)c1cccc(-c2ccccc2)c1 + [H],4.157
mercapto,CNS(=O)(=O)c1cccc(S)c1,[CH2]NS(=O)(=O)c1cccc(S)c1 + [H],4.159
amino,CNS(=O)(=O)c1cccc(N)c1,[CH2]NS(=O)(=O)c1cccc(N)c1 + [H],4.159
fluoro,CNS(=O)(=O)c1cccc(F)c1,[CH2]NS(=O)(=O)c1cccc(F)c1 + [H],4.159
vinyl,C=Cc1cccc(S(=O)(=O)NC)c1,[CH2]NS(=O)(=O)c1cccc(C=C)c1 + [H],4.159
bromo,CNS(=O)(=O)c1cccc(Br)c1,[CH2]NS(=O)(=O)c1cccc(Br)c1 + [H],4.159
ethynyl,C#Cc1cccc(S(=O)(=O)NC)c1,C#Cc1cccc(S(=O)(=O)N[CH2])c1 + [H],4.160
trifluoromethyl,CNS(=O)(=O)c1cccc(C(F)(F)F)c1,[CH2]NS(=O)(=O)c1cccc(C(F)(F)F)c1 + [H],4.160
chloro,CNS(=O)(=O)c1cccc(Cl)c1,[CH2]NS(=O)(=O)c1cccc(Cl)c1 + [H],4.161
hydroxy,CNS(=O)(=O)c1cccc(O)c1,[CH2]NS(=O)(=O)c1cccc(O)c1 + [H],4.162
carbamoyl,CNS(=O)(=O)c1cccc(C(N)=O)c1,[CH2]NS(=O)(=O)c1cccc(C(N)=O)c1 + [H],4.163
cyclopropyl,CNS(=O)(=O)c1cccc(C2CC2)c1,[CH2]NS(=O)(=O)c1cccc(C2CC2)c1 + [H],4.167
methylsulfonyl,CNS(=O)(=O)c1cccc(S(C)(=O)=O)c1,[CH2]NS(=O)(=O)c1cccc(S(C)(=O)=O)c1 + [H],4.168
benzyl,CNS(=O)(=O)c1cccc(Cc2ccccc2)c1,[CH2]NS(=O)(=O)c1cccc(Cc2ccccc2)c1 + [H],4.174
acetoxy,CNS(=O)(=O)c1cccc(OC(C)=O)c1,[CH2]NS(=O)(=O)c1cccc(OC(C)=O)c1 + [H],4.179